A distorted molecule, calculated positions (Å), relaxed positions (Å), forces (eV/Å, ±0.009) and work on the way back, half of force times distance (eV). Atoms in the order of the SMILES, hydrogens last

**CC#Cc1ccc(-c2ccc(OC)cc2)s1**

atom	x (Å)	y (Å)	z (Å)	x0 (Å)	y0 (Å)	z0 (Å)	Fx (eV/Å)	Fy (eV/Å)	Fz (eV/Å)	work (eV)
C1	-4.579	2.861	4.286	-4.579	2.861	4.286	-3.151	-0.573	-1.437	0.000
C2	-3.644	1.999	3.572	-3.644	1.999	3.572	-0.483	0.243	0.137	0.000
C3	-2.872	1.280	2.982	-2.872	1.280	2.982	0.127	-0.130	-0.101	0.000
C4	-1.970	0.450	2.274	-1.970	0.450	2.274	-0.033	0.044	0.018	0.000
C5	-1.583	-0.835	2.564	-1.583	-0.835	2.564	0.018	-0.028	0.010	0.000
C6	-0.659	-1.355	1.628	-0.659	-1.355	1.628	-0.014	-0.009	0.014	0.000
C7	-0.343	-0.471	0.626	-0.343	-0.471	0.626	-0.005	0.006	-0.006	0.000
C8	0.570	-0.668	-0.502	0.570	-0.668	-0.502	0.012	0.002	-0.001	0.000
C9	1.236	0.400	-1.098	1.236	0.400	-1.098	-0.003	-0.010	-0.010	0.000
C10	2.107	0.210	-2.169	2.107	0.210	-2.169	-0.006	0.002	0.011	0.000
C11	2.327	-1.075	-2.653	2.327	-1.075	-2.653	0.014	-0.001	-0.015	0.000
O12	3.155	-1.378	-3.687	3.155	-1.378	-3.687	-0.004	0.016	-0.002	0.000
C13	3.820	-0.297	-4.311	3.820	-0.297	-4.311	0.004	-0.021	0.009	0.000
C14	1.668	-2.158	-2.066	1.668	-2.158	-2.066	-0.015	-0.007	0.009	0.000
C15	0.800	-1.954	-1.011	0.800	-1.954	-1.011	-0.012	-0.004	0.015	0.000
S16	-1.199	1.011	0.834	-1.199	1.011	0.834	0.010	0.005	-0.005	0.000
H17	-4.292	3.906	4.180	-4.292	3.906	4.180	-0.278	-0.009	-0.140	0.000
H18	-4.593	2.618	5.347	-4.593	2.618	5.347	-0.289	-0.066	-0.107	0.000
H19	-5.891	2.709	3.778	-5.588	2.744	3.896	4.098	0.503	1.619	0.725
H20	-1.949	-1.369	3.427	-1.949	-1.369	3.427	0.000	0.001	-0.005	0.000
H21	-0.220	-2.339	1.700	-0.220	-2.339	1.700	-0.001	0.010	0.001	0.000
H22	1.089	1.402	-0.716	1.089	1.402	-0.716	0.002	0.004	0.001	0.000
H23	2.605	1.064	-2.600	2.605	1.064	-2.600	0.000	0.002	-0.002	0.000
H24	4.415	-0.732	-5.107	4.415	-0.732	-5.107	0.004	-0.002	-0.002	0.000
H25	3.108	0.413	-4.735	3.108	0.413	-4.735	-0.014	0.008	-0.007	0.000
H26	4.474	0.221	-3.609	4.474	0.221	-3.609	0.007	0.006	0.006	0.000
H27	1.841	-3.147	-2.463	1.841	-3.147	-2.463	0.006	0.001	-0.002	0.000
H28	0.276	-2.798	-0.585	0.276	-2.798	-0.585	0.005	0.008	-0.006	0.000

Sum of the work: 0.725 eV. Energy above the relaxed shape: 0.986 eV